Computed heats of reaction (gas phase, 298.15 K, ±3 kJ/mol)

| reaction | heat of reaction (kJ/mol) | Gibbs energy of reaction (kJ/mol) |
| --- | --- | --- |
| FC(F)(F)CC(Cl)C1CC1 = FC(F)(F)C=CC1CC1 + Cl | 69 | 21 |
| FC1CC1CCCCl = FC1CC1C=CCCl + [H][H] | 121 | 83 |
| CC(C=Cc1ccc(C(F)(F)F)cc1)CF = FC1CC1C=Cc1ccc(C(F)(F)F)cc1 + [H][H] | 158 | 125 |
| CC(CC=CF)Cc1ccccc1 = FC=CC1CC1Cc1ccccc1 + [H][H] | 147 | 112 |
| Fc1ccc(C2CC2CC(Cl)c2ccccc2)cc1 = Fc1ccc(C2CC2C=Cc2ccccc2)cc1 + Cl | 56 | 9 |